Relaxed molecules, computed positions (Å). Atoms in no particular order

atom,x (Å),y (Å),z (Å)
C1,-3.480,-0.814,-4.751
F2,2.326,1.182,4.534
F3,3.772,-0.059,3.538
C4,-1.192,-0.234,-1.814
H5,0.756,-0.672,3.693
C6,-1.069,-0.629,-0.534
N7,-4.347,-1.198,-5.417
H8,-1.805,-1.327,-0.146
H9,2.753,1.698,0.742
H10,-1.724,0.365,-4.409
F11,3.579,2.014,2.989
C12,-2.258,-0.710,-2.661
C13,-0.042,-0.210,0.417
C14,1.858,0.554,2.319
H15,-0.489,0.465,-2.251
H16,1.094,1.029,-0.934
H17,-2.968,-1.406,-2.230
C18,2.886,0.929,3.345
C19,1.008,0.650,0.074
C20,0.826,-0.306,2.680
C21,-0.113,-0.682,1.731
C22,-2.410,-0.328,-3.943
H23,-0.918,-1.348,2.011
C24,1.951,1.030,1.016

Bonds of each atom but hydrogen, with their lengths:
C1: N7 1.159, C22 1.426
F2: C18 1.338
F3: C18 1.341
C4: C6 1.345, C12 1.442, H15 1.083
C6: C4 1.345, H8 1.086, C13 1.461
N7: C1 1.159
F11: C18 1.336
C12: C4 1.442, H17 1.084, C22 1.346
C13: C6 1.461, C19 1.400, C21 1.398
C14: C18 1.500, C20 1.391, C24 1.390
C18: F2 1.338, F3 1.341, F11 1.336, C14 1.500
C19: C13 1.400, H16 1.080, C24 1.386
C20: H5 1.079, C14 1.391, C21 1.387
C21: C13 1.398, C20 1.387, H23 1.082
C22: C1 1.426, H10 1.081, C12 1.346
C24: H9 1.079, C14 1.390, C19 1.386

Double bonds: C4=C6, C12=C22
Triple bond: C1#N7
Aromatic bonds: C13:C19, C13:C21, C14:C20, C14:C24, C19:C24, C20:C21

SMILES: N#C/C=C/C=C/c1ccc(C(F)(F)F)cc1

Atoms in the order of the SMILES: N7, C1, C22, C12, C4, C6, C13, C19, C24, C14, C18, F3, F2, F11, C20, C21


atom,x (Å),y (Å),z (Å)
C1,1.738,-0.249,-1.466
H2,-3.269,-0.643,-1.305
H3,-1.896,0.463,-1.165
N4,-1.925,-1.254,1.456
H5,2.118,1.796,-1.127
H6,-0.466,0.181,3.097
C7,1.510,0.964,0.709
O8,2.425,-0.900,-2.186
H9,-0.400,1.945,3.110
H10,3.285,0.699,-0.411
O11,0.374,-0.364,-1.356
C12,-2.041,-0.954,0.346
N13,-0.153,-1.377,-2.177
C14,-1.412,-1.449,-1.985
C15,0.199,1.040,3.027
C16,0.920,1.010,1.759
C17,-2.213,-0.573,-1.057
H18,-1.906,-2.213,-2.568
C19,2.221,0.866,-0.561
H20,0.895,1.013,3.863

Bonds of each atom but hydrogen, with their lengths:
C1: O8 1.189, O11 1.373, C19 1.515
N4: C12 1.156
C7: C16 1.205, C19 1.459
O8: C1 1.189
O11: C1 1.373, N13 1.406
C12: N4 1.156, C17 1.464
N13: O11 1.406, C14 1.276
C14: N13 1.276, C17 1.507, H18 1.081
C15: H6 1.089, H9 1.088, C16 1.459, H20 1.088
C16: C7 1.205, C15 1.459
C17: H2 1.087, H3 1.089, C12 1.464, C14 1.507
C19: C1 1.515, H5 1.094, C7 1.459, H10 1.087

Double bonds: C1=O8, N13=C14
Triple bonds: N4#C12, C7#C16

SMILES: CC#CCC(=O)O/N=C\CC#N

Atoms in the order of the SMILES: C15, C16, C7, C19, C1, O8, O11, N13, C14, C17, C12, N4


atom,x (Å),y (Å),z (Å)
C1,-2.189,0.849,-0.405
O2,2.344,-0.964,0.127
H3,-2.595,-0.107,-0.114
H4,0.376,-0.569,2.080
O5,-0.544,-1.347,-0.369
S6,1.526,0.205,0.182
N7,0.158,-3.431,-1.463
C8,0.061,-0.132,-0.837
C9,-0.141,-2.434,-0.952
O10,2.015,1.476,-0.258
C11,0.870,0.360,1.811
C12,-0.922,0.985,-0.787
H13,-0.515,1.944,-1.082
H14,0.479,-0.276,-1.837
H15,1.734,0.532,2.450
H16,-2.846,1.706,-0.390
H17,0.190,1.204,1.846

Bonds of each atom but hydrogen, with their lengths:
C1: H3 1.079, C12 1.330, H16 1.080
O2: S6 1.428
O5: C8 1.436, C9 1.298
S6: O2 1.428, C8 1.816, O10 1.431, C11 1.763
N7: C9 1.160
C8: O5 1.436, S6 1.816, C12 1.489, H14 1.093
C9: O5 1.298, N7 1.160
O10: S6 1.431
C11: H4 1.086, S6 1.763, H15 1.088, H17 1.084
C12: C1 1.330, C8 1.489, H13 1.083

Double bonds: C1=C12, O2=S6, S6=O10
Triple bond: N7#C9

SMILES: C=C[C@H](OC#N)S(C)(=O)=O

Atoms in the order of the SMILES: C1, C12, C8, O5, C9, N7, S6, C11, O10, O2


atom,x (Å),y (Å),z (Å)
H1,-1.176,-2.021,2.512
H2,1.477,0.549,-1.279
C3,0.471,0.180,-1.068
C4,-0.157,-1.726,2.263
C5,0.367,-0.206,0.378
F6,0.661,-2.804,2.595
H7,-0.959,3.197,-2.085
H8,0.602,0.571,1.100
C9,-0.016,-1.403,0.819
H10,0.136,-0.881,2.885
C11,-0.201,2.466,-1.847
H12,0.308,-0.707,-1.685
H13,-1.570,0.978,-1.309
H14,0.834,2.760,-1.967
C15,-0.525,1.244,-1.426
H16,-0.253,-2.196,0.117

Bonds of each atom but hydrogen, with their lengths:
C3: H2 1.092, C5 1.500, H12 1.093, C15 1.501
C4: H1 1.090, F6 1.393, C9 1.486, H10 1.089
C5: C3 1.500, H8 1.086, C9 1.332
F6: C4 1.393
C9: C4 1.486, C5 1.332, H16 1.085
C11: H7 1.080, H14 1.083, C15 1.332
C15: C3 1.501, C11 1.332, H13 1.085

Double bonds: C5=C9, C11=C15

SMILES: C=CC/C=C/CF

Atoms in the order of the SMILES: C11, C15, C3, C5, C9, C4, F6


atom,x (Å),y (Å),z (Å)
H1,1.490,2.803,0.086
H2,-3.423,-2.297,1.526
H3,-1.782,-0.193,0.925
O4,0.766,-0.957,0.187
O5,-0.602,-0.661,-2.098
O6,-1.412,1.201,-1.321
H7,2.229,0.289,-1.533
H8,0.033,0.942,0.545
C9,-1.399,-1.151,1.244
N10,-0.626,0.269,-1.319
C11,-0.187,-1.606,0.920
C12,1.682,0.928,-0.854
C13,0.471,0.323,-0.237
S14,-2.388,-2.099,2.353
H15,2.926,2.609,-1.061
H16,0.169,-2.576,1.233
C17,2.053,2.179,-0.595

Bonds of each atom but hydrogen, with their lengths:
O4: C11 1.366, C13 1.380
O5: N10 1.213
O6: N10 1.219
C9: H3 1.080, C11 1.335, S14 1.763
N10: O5 1.213, O6 1.219, C13 1.542
C11: O4 1.366, C9 1.335, H16 1.080
C12: H7 1.081, C13 1.488, C17 1.330
C13: O4 1.380, H8 1.089, N10 1.542, C12 1.488
S14: H2 1.340, C9 1.763
C17: H1 1.082, C12 1.330, H15 1.079

Double bonds: O6=N10, C9=C11, C12=C17

SMILES: C=C[C@H](O/C=C/S)[N+](=O)[O-]

Atoms in the order of the SMILES: C17, C12, C13, O4, C11, C9, S14, N10, O6, O5


atom,x (Å),y (Å),z (Å)
C1,0.065,0.587,1.504
F2,-2.264,-0.859,-1.050
H3,-1.373,-1.633,0.580
C4,0.281,-0.083,-2.001
H5,0.575,-0.362,3.038
H6,2.139,-1.043,-2.251
C7,1.362,-0.436,-2.694
N8,0.440,-0.500,2.044
C9,-0.183,1.912,2.153
H10,-0.948,-2.378,-0.986
H11,0.916,-1.052,-0.200
H12,0.474,2.662,1.717
H13,1.495,-0.128,-3.721
H14,-0.493,0.527,-2.448
C15,-1.150,-1.441,-0.466
H16,-1.209,2.225,1.969
C17,0.047,-0.523,-0.594
H18,-0.008,1.856,3.224
O19,-0.166,0.670,0.180

Bonds of each atom but hydrogen, with their lengths:
C1: N8 1.270, C9 1.496, O19 1.347
F2: C15 1.386
C4: C7 1.332, H14 1.082, C17 1.493
C7: C4 1.332, H6 1.081, H13 1.080
N8: C1 1.270, H5 1.013
C9: C1 1.496, H12 1.088, H16 1.088, H18 1.087
C15: F2 1.386, H3 1.087, H10 1.090, C17 1.514
C17: C4 1.493, H11 1.091, C15 1.514, O19 1.438
O19: C1 1.347, C17 1.438

Double bonds: C1=N8, C4=C7

SMILES: C=C[C@H](CF)OC(C)=N

Atoms in the order of the SMILES: C7, C4, C17, C15, F2, O19, C1, C9, N8


atom,x (Å),y (Å),z (Å)
C1,0.781,1.169,-1.951
H2,-1.070,1.762,-1.081
C3,0.927,-0.700,0.095
C4,-1.305,0.040,0.969
C5,-0.183,0.140,0.021
O6,0.097,-0.355,2.852
H7,4.504,-0.234,-1.835
C8,1.951,-0.627,-0.845
C9,-1.034,-0.227,2.416
H10,-1.936,-0.528,4.370
H11,3.669,-1.423,-2.866
H12,4.586,-0.092,-3.605
C13,-3.444,-0.133,2.923
H14,-4.297,-0.183,3.585
H15,0.749,1.901,-2.745
H16,2.788,-1.302,-0.761
C17,-3.726,0.148,1.501
C18,-0.233,1.079,-1.019
H19,0.998,-1.428,0.888
C20,1.880,0.311,-1.872
C21,3.957,-0.375,-2.768
C22,-2.586,0.207,0.575
O23,2.825,0.472,-2.830
H24,-2.840,0.379,-0.463
C25,-2.187,-0.317,3.340
O26,-4.870,0.317,1.109

Bonds of each atom but hydrogen, with their lengths:
C1: H15 1.080, C18 1.380, C20 1.396
C3: C5 1.394, C8 1.392, H19 1.079
C4: C5 1.472, C9 1.496, C22 1.351
C5: C3 1.394, C4 1.472, C18 1.402
O6: C9 1.219
C8: C3 1.392, H16 1.079, C20 1.393
C9: C4 1.496, O6 1.219, C25 1.480
C13: H14 1.081, C17 1.477, C25 1.337
C17: C13 1.477, C22 1.470, O26 1.221
C18: C1 1.380, H2 1.082, C5 1.402
C20: C1 1.396, C8 1.393, O23 1.355
C21: H7 1.091, H11 1.091, H12 1.085, O23 1.415
C22: C4 1.351, C17 1.470, H24 1.082
O23: C20 1.355, C21 1.415
C25: C9 1.480, H10 1.081, C13 1.337
O26: C17 1.221

Double bonds: C4=C22, O6=C9, C13=C25, C17=O26
Aromatic bonds: C1:C18, C1:C20, C3:C5, C3:C8, C5:C18, C8:C20

SMILES: COc1ccc(C2=CC(=O)C=CC2=O)cc1

Atoms in the order of the SMILES: C21, O23, C20, C1, C18, C5, C4, C22, C17, O26, C13, C25, C9, O6, C3, C8


atom,x (Å),y (Å),z (Å)
H1,0.456,-1.346,1.745
H2,1.743,0.201,3.002
H3,1.725,2.015,2.636
C4,1.372,1.021,2.402
F5,-0.012,-1.807,-3.773
C6,-0.043,-1.474,-2.496
H7,0.387,2.874,0.842
H8,0.195,1.735,-0.502
C9,-0.035,1.916,0.548
F10,0.720,-2.328,-1.820
C11,0.056,-0.554,1.119
H12,-1.121,1.971,0.632
C13,0.503,0.812,1.403
H14,-2.700,-1.217,-0.640
F15,0.502,-0.264,-2.367
C16,-1.633,-1.177,-0.781
C17,-0.783,-0.871,0.157
O18,-1.333,-1.504,-2.105

Bonds of each atom but hydrogen, with their lengths:
C4: H2 1.082, H3 1.080, C13 1.340
F5: C6 1.320
C6: F5 1.320, F10 1.330, F15 1.333, O18 1.348
C9: H7 1.087, H8 1.090, H12 1.091, C13 1.496
F10: C6 1.330
C11: H1 1.086, C13 1.465, C17 1.315
C13: C4 1.340, C9 1.496, C11 1.465
F15: C6 1.333
C16: H14 1.077, C17 1.302, O18 1.396
C17: C11 1.315, C16 1.302
O18: C6 1.348, C16 1.396

Double bonds: C4=C13, C11=C17, C16=C17

SMILES: C=C(C)C=C=COC(F)(F)F

Atoms in the order of the SMILES: C4, C13, C9, C11, C17, C16, O18, C6, F5, F10, F15